Computed reaction enthalpies from bond strengths (isolated molecules, 298.15 K, bond dissociation enthalpies in kcal/mol, from a machine-learned potential, ±0.5 kcal/mol)

NC(=O)c1ccc(S)s1 + C -> Cc1ccc(S)s1 + NC=O: ΔH 7.7 kcal/mol
  broken: C-C in NC(=O)c1ccc(S)s1 104.5, C-H in C 104.7
  formed: C-C in Cc1ccc(S)s1 107.7, C-H in NC=O 93.8

CCC(O)(C#N)CB(O)O + [H][H] -> C + CC(O)(C#N)CB(O)O: ΔH -12.4 kcal/mol
  broken: C-C in CCC(O)(C#N)CB(O)O 91.8, H-H in [H][H] 104.1
  formed: C-H in C 104.7, C-H in CC(O)(C#N)CB(O)O 103.6

CC(C#N)CC[N+](=O)[O-] + O -> CC(O)(C#N)CC[N+](=O)[O-] + [H][H]: ΔH 20.0 kcal/mol
  broken: C-H in CC(C#N)CC[N+](=O)[O-] 90.0, O-H in O 118.6
  formed: C-O in CC(O)(C#N)CC[N+](=O)[O-] 84.5, H-H in [H][H] 104.1

CC(=O)N=CC(F)F + Cl -> CCl + O=CN=CC(F)F: ΔH 17.4 kcal/mol
  broken: C-C in CC(=O)N=CC(F)F 71.5, Cl-H in Cl 103.0
  formed: C-Cl in CCl 83.6, C-H in O=CN=CC(F)F 73.5